Distorted molecules: computed positions (Å) and forces (kcal/mol/Å, ±0.2); atoms in the order of the SMILES, hydrogens last

Fc1ccc(CCCc2ccco2)cc1

Energy above the relaxed shape: 250.7 kcal/mol

atom x y z Fx Fy Fz
F1 4.850 -1.605 1.020 -86.0 36.5 -2.4
C2 3.531 -0.923 0.951 45.7 -61.2 -221.8
C3 2.841 -0.763 -0.494 -26.6 18.7 3.8
C4 1.663 0.053 -0.897 257.3 21.7 479.6
C5 1.189 0.855 0.392 156.7 -114.0 38.0
C6 -0.048 1.440 0.477 -38.6 105.4 153.3
C7 -1.266 0.774 1.363 202.1 161.7 68.8
C8 -1.562 -0.436 0.880 -22.9 -202.6 -2.7
C9 -2.066 -0.636 -0.485 -40.4 78.2 -15.6
C10 -1.784 -1.209 -1.669 136.1 -59.3 25.3
C11 -2.444 -0.695 -2.799 -33.2 -28.3 20.4
C12 -3.305 0.079 -2.097 -120.1 137.9 -79.1
O13 -3.107 0.398 -0.813 37.6 -80.5 -10.3
C14 2.050 0.725 1.767 -73.0 1.2 -167.1
C15 3.168 -0.033 1.794 36.0 15.3 185.3
H16 3.139 -1.202 -1.426 28.0 -27.3 8.1
H17 1.140 0.041 -1.577 -202.1 -9.5 -297.3
H18 -0.265 1.687 -0.413 -66.5 26.0 -157.7
H19 0.160 2.691 0.806 -17.0 -76.0 0.2
H20 -0.675 0.932 2.481 -49.4 -31.5 -62.6
H21 -1.940 1.508 1.345 -72.1 56.3 0.0
H22 -0.639 -1.109 0.934 -28.4 11.5 5.9
H23 -2.341 -0.803 1.607 13.2 -15.1 -16.5
H24 -0.772 -1.793 -1.743 -52.0 13.7 5.1
H25 -2.508 -1.236 -3.772 -1.6 27.3 22.0
H26 -4.223 0.848 -2.541 62.4 -59.3 24.9
H27 1.626 1.182 2.576 -16.1 29.6 44.8
H28 3.742 -0.216 2.847 -29.1 23.6 -52.5

CC(=O)O[C@@H](F)CC#N

Energy above the relaxed shape: 25.5 kcal/mol

atom x y z Fx Fy Fz
C1 0.253 2.497 -0.602 -62.7 -20.8 0.7
C2 -0.267 1.108 -0.981 146.0 69.5 146.5
O3 -1.054 0.836 -1.719 -142.3 -42.9 -140.6
O4 0.350 0.143 -0.169 9.4 66.6 -8.4
C5 -0.054 -1.081 -0.452 28.2 -67.7 67.3
F6 0.759 -1.661 -1.354 6.7 -4.7 -35.6
C7 0.252 -1.877 0.831 39.8 -6.4 37.2
C8 -0.563 -1.513 1.981 -85.4 61.1 88.8
N9 -1.298 -1.096 2.855 78.2 -46.9 -89.8
H10 -0.027 2.711 0.434 1.3 -1.8 -4.7
H11 -0.243 3.181 -1.274 -0.1 7.5 -0.3
H12 1.273 2.555 -0.701 54.3 1.2 -4.5
H13 -1.071 -1.164 -0.721 -23.3 -0.7 -15.3
H14 1.376 -1.795 1.203 -50.8 2.6 -29.0
H15 0.067 -2.923 0.706 0.7 -16.5 -12.3

C[C@@H](C#N)c1ccco1

Energy above the relaxed shape: 5.9 kcal/mol

atom x y z Fx Fy Fz
C1 1.919 -0.259 -0.888 49.3 8.0 -1.0
C2 1.186 -0.018 0.411 5.2 -5.8 21.3
C3 1.605 1.277 1.009 13.6 89.0 33.4
N4 1.872 2.359 1.458 -20.6 -94.9 -38.3
C5 -0.301 -0.087 0.239 8.2 -19.2 26.2
C6 -1.242 -0.878 0.831 -17.4 17.5 -17.6
C7 -2.508 -0.475 0.221 43.1 2.5 2.1
C8 -2.173 0.502 -0.659 -27.3 -8.1 1.1
O9 -0.859 0.745 -0.645 13.7 14.5 -14.8
H10 3.051 -0.143 -0.752 -36.2 -5.0 -1.7
H11 1.729 -1.248 -1.276 -3.7 -6.4 -0.8
H12 1.628 0.474 -1.620 -4.0 5.0 -7.2
H13 1.482 -0.803 1.146 -7.9 11.0 -10.2
H14 -1.098 -1.609 1.596 3.1 -4.4 3.3
H15 -3.459 -0.886 0.392 -20.4 -6.7 4.0
H16 -2.762 1.060 -1.362 1.3 2.9 0.3

CCOCOCc1ccc(Cl)cc1

Energy above the relaxed shape: 12.7 kcal/mol

atom x y z Fx Fy Fz
C1 0.431 2.460 -1.081 4.2 23.0 10.0
C2 -0.277 1.257 -1.595 4.6 -16.9 6.0
O3 0.742 0.236 -1.949 -20.9 80.3 33.3
C4 0.169 -0.820 -2.495 33.8 -89.1 -27.3
O5 -0.601 -1.623 -1.620 -10.6 1.9 -3.0
C6 0.091 -2.132 -0.497 3.3 -4.2 8.9
C7 -0.018 -1.218 0.715 -33.6 -31.7 -19.2
C8 -1.232 -1.092 1.360 -40.0 -27.4 -7.4
C9 -1.378 -0.280 2.488 -14.1 -22.9 -36.4
C10 -0.301 0.404 2.910 61.8 27.3 6.8
Cl11 -0.468 1.484 4.233 -0.8 8.1 11.9
C12 0.977 0.313 2.282 -39.2 0.1 17.6
C13 1.035 -0.526 1.198 68.8 18.0 -10.8
H14 -0.291 3.255 -0.780 9.6 -13.6 -8.6
H15 1.115 2.868 -1.836 -3.3 -1.4 6.2
H16 0.991 2.208 -0.173 0.2 0.5 -6.7
H17 -0.957 0.879 -0.808 9.1 -4.1 -11.0
H18 -0.879 1.480 -2.482 3.6 -3.2 -1.3
H19 1.090 -1.440 -2.815 -32.9 12.1 1.2
H20 -0.482 -0.639 -3.355 -1.3 5.2 3.4
H21 -0.343 -3.122 -0.254 0.2 13.5 -4.5
H22 1.144 -2.313 -0.740 -0.1 3.8 -0.8
H23 -2.112 -1.701 0.973 26.5 22.6 13.4
H24 -2.326 -0.139 2.935 -15.7 -0.1 11.3
H25 1.834 0.879 2.622 -4.3 -0.9 1.7
H26 1.993 -0.595 0.664 -9.0 -0.9 5.4